Tautomers (computed, gas phase, 298.15 K, ±1.4 to 4 kJ/mol)

| tautomer A | tautomer B | ΔH (A to B) (kJ/mol) | ΔG (A to B) (kJ/mol) | B at equilibrium (%) |
| --- | --- | --- | --- | --- |
| CC(N=O)S(C)=O | CC(=NO)S(C)=O | -68 | -67 | >99 |
| CC(=O)Nc1cccc(C(O)=NCBr)c1 | CC(=O)Nc1cccc(C(=O)NCBr)c1 | -52 | -53 | >99 |
| C=C(O)Nc1cccc(C(=O)NCBr)c1 | CC(=O)Nc1cccc(C(=O)NCBr)c1 | -104 | -107 | >99 |
| CC(O)=Nc1cccc(C(O)=NCBr)c1 | CC(=O)Nc1cccc(C(=O)NCBr)c1 | -98 | -100 | >99 |
| C=C(O)Nc1cccc(C(O)=NCBr)c1 | CC(=O)Nc1cccc(C(=O)NCBr)c1 | -154 | -157 | >99 |
| C=C(O)NCC(=N)C1CO1 | CC(=O)NCC(=N)C1CO1 | -110 | -114 | >99 |
| CC(O)=NCC(N)=C1CO1 | CC(=O)NCC(=N)C1CO1 | -111 | -111 | >99 |
| C=C(O)NCC(N)=C1CO1 | CC(=O)NCC(=N)C1CO1 | -160 | -162 | >99 |
| CC(=O)NCC(N)=C1CO1 | CC(=O)NCC(=N)C1CO1 | -54 | -54 | >99 |
| NCC(=O)CC=CC(F)(F)F | NCC(=O)C=CCC(F)(F)F | -14 | -14 | >99 |
| N=CC(O)CC=CC(F)(F)F | NCC(=O)C=CCC(F)(F)F | -41 | -44 | >99 |
| N=CC(O)C=CCC(F)(F)F | NCC(=O)C=CCC(F)(F)F | -35 | -39 | >99 |
| NCC(O)=CC=CC(F)(F)F | NCC(=O)C=CCC(F)(F)F | -28 | -31 | >99 |
| O=c1cc(-c2ccccc2)cc[nH]1 | Oc1cc(-c2ccccc2)ccn1 | -3 | -3 | 77 |
| O=c1[nH]nc(CCOCOc2cccc3cccnc23)o1 | Oc1nnc(CCOCOc2cccc3cccnc23)o1 | 56 | 57 | <1 |
| C=CC(N=CCCc1ccccc1)C1CC1 | C=CC(NC=CCc1ccccc1)C1CC1 | 13 | 12 | <1 |
| O=Cc1nc2cc([N+](=O)[O-])ccc2[nH]1 | O=Cc1nc2ccc([N+](=O)[O-])cc2[nH]1 | 1 | 1 | 42 |
| O=[N+]([O-])c1ccc2c(c1)=NC(=CO)N=2 | O=Cc1nc2ccc([N+](=O)[O-])cc2[nH]1 | -102 | -103 | >99 |
| O=CC1N=c2ccc([N+](=O)[O-])cc2=N1 | O=Cc1nc2ccc([N+](=O)[O-])cc2[nH]1 | -163 | -160 | >99 |